**Computed bond lengths and angles of CC[P@@](C)NCc1cnc(O[C@H](O)c2ccccn2)nn1 (gas phase, atoms numbered as in the SMILES, hydrogens last)**

bond: length (Å)
- C1-C2: 1.526
- C2-P3: 1.834
- P3-C4: 1.840
- P3-N5: 1.708
- N5-C6: 1.455
- C6-C7: 1.502
- C7:C8: 1.409
- C8:N9: 1.311
- N9:C10: 1.345
- C10-O11: 1.330
- O11-C12: 1.449
- C12-O13: 1.380
- C12-C14: 1.503
- C14:C15: 1.390
- C15:C16: 1.387
- C16:C17: 1.389
- C17:C18: 1.389
- C18:N19: 1.335
- C10:N20: 1.326
- N20:N21: 1.341
- N21:C7: 1.318
- N19:C14: 1.333

angle: value (degrees)
- C1-C2-P3: 112.6
- C2-P3-C4: 99.1
- C2-P3-N5: 98.3
- C4-P3-N5: 103.6
- P3-N5-C6: 118.5
- N5-C6-C7: 110.7
- C6-C7-C8: 121.5
- C6-C7-N21: 118.1
- C8-C7-N21: 120.4
- C7-C8-N9: 121.8
- C8-N9-C10: 114.1
- N9-C10-O11: 114.2
- N9-C10-N20: 126.7
- O11-C10-N20: 119.1